Reaction energies, computed (isolated molecules, 298.15 K, ±0.02 to 0.05 eV)

reaction: type | ΔH (eV)
Sc1ccc(Cc2ccccc2)[nH]1 + chlorine, ClCl -> Sc1ccc(Cc2ccccc2Cl)[nH]1 + hydrogen chloride, Cl: chlorination of the aromatic ring | -1.308
Sc1ccc(Cc2ccccc2)[nH]1 + nitric acid, O[N+](=O)[O-] -> O=[N+]([O-])c1cc(S)[nH]c1Cc1ccccc1 + water, O: nitration of the aromatic ring with nitric acid | -1.396
Sc1ccc(Cc2ccccc2)[nH]1 + chlorine, ClCl -> Sc1ccc(Cc2ccc(Cl)cc2)[nH]1 + hydrogen chloride, Cl: chlorination of the aromatic ring | -1.271
Sc1ccc(Cc2ccccc2)[nH]1 + nitric acid, O[N+](=O)[O-] -> O=[N+]([O-])c1cc(Cc2ccccc2)[nH]c1S + water, O: nitration of the aromatic ring with nitric acid | -1.349
Sc1ccc(Cl)[nH]1 + nitric acid, O[N+](=O)[O-] -> O=[N+]([O-])c1cc(Cl)[nH]c1S + water, O: nitration of the aromatic ring with nitric acid | -1.255
Sc1ccc(Cl)[nH]1 + chlorine, ClCl -> Sc1cc(Cl)c(Cl)[nH]1 + hydrogen chloride, Cl: chlorination of the aromatic ring | -1.129
Sc1ccc(Cl)[nH]1 + nitric acid, O[N+](=O)[O-] -> O=[N+]([O-])c1cc(S)[nH]c1Cl + water, O: nitration of the aromatic ring with nitric acid | -1.149
Sc1ccc(Cl)[nH]1 + chlorine, ClCl -> Sc1[nH]c(Cl)cc1Cl + hydrogen chloride, Cl: chlorination of the aromatic ring | -1.151
Sc1ccc(S)[nH]1 + nitric acid, O[N+](=O)[O-] -> O=[N+]([O-])c1cc(S)[nH]c1S + water, O: nitration of the aromatic ring with nitric acid | -1.289
Sc1ccc(S)[nH]1 + chlorine, ClCl -> Sc1cc(Cl)c(S)[nH]1 + hydrogen chloride, Cl: chlorination of the aromatic ring | -1.160
c1ccc(-c2ccc(-c3ccccc3)[nH]2)cc1 + nitric acid, O[N+](=O)[O-] -> O=[N+]([O-])c1cc(-c2ccccc2)[nH]c1-c1ccccc1 + water, O: nitration of the aromatic ring with nitric acid | -1.247
c1ccc(-c2ccc(-c3ccccc3)[nH]2)cc1 + nitric acid, O[N+](=O)[O-] -> O=[N+]([O-])c1ccccc1-c1ccc(-c2ccccc2)[nH]1 + water, O: nitration of the aromatic ring with nitric acid | -1.196
c1ccc(-c2ccc(-c3ccccc3)[nH]2)cc1 + chlorine, ClCl -> Clc1ccc(-c2ccc(-c3ccccc3)[nH]2)cc1 + hydrogen chloride, Cl: chlorination of the aromatic ring | -1.272
c1ccc(-c2ccc(-c3ccccc3)[nH]2)cc1 + chlorine, ClCl -> Clc1ccccc1-c1ccc(-c2ccccc2)[nH]1 + hydrogen chloride, Cl: chlorination of the aromatic ring | -1.253
Brc1cc(-c2ccccc2)[nH]n1 + hydrogen chloride, Cl -> Clc1cc(-c2ccccc2)[nH]n1 + hydrogen bromide, Br: exchange of bromine for chlorine | 0.039
Brc1cc(-c2ccccc2)[nH]n1 + chlorine, ClCl -> Clc1ccccc1-c1cc(Br)n[nH]1 + hydrogen chloride, Cl: chlorination of the aromatic ring | -1.216
Brc1cc(-c2ccccc2)[nH]n1 + nitric acid, O[N+](=O)[O-] -> O=[N+]([O-])c1ccccc1-c1cc(Br)n[nH]1 + water, O: nitration of the aromatic ring with nitric acid | -1.110
Brc1cc(-c2ccccc2)[nH]n1 + nitric acid, O[N+](=O)[O-] -> O=[N+]([O-])c1c(Br)n[nH]c1-c1ccccc1 + water, O: nitration of the aromatic ring with nitric acid | -0.981
C#CCc1cc(-c2ccncc2)[nH]n1 + nitric acid, O[N+](=O)[O-] -> C#CCc1cc(-c2ccnc([N+](=O)[O-])c2)[nH]n1 + water, O: nitration of the aromatic ring with nitric acid | -1.230
C#CCc1cc(-c2ccncc2)[nH]n1 + methane, C -> acetylene, C#C + CCc1cc(-c2ccncc2)[nH]n1: exchange of groups with methane | 0.260
C#CCc1cc(-c2ccncc2)[nH]n1 + hydrogen, [H][H] -> C=CCc1cc(-c2ccncc2)[nH]n1: hydrogenation of the C#C bond to C=C | -1.781
C#CCc1cc(Br)[nH]n1 + chlorine, ClCl -> C#CCc1n[nH]c(Br)c1Cl + hydrogen chloride, Cl: chlorination of the aromatic ring | -1.095
C#CCc1cc(Br)[nH]n1 + methane, C -> acetylene, C#C + CCc1cc(Br)[nH]n1: exchange of groups with methane | 0.251
C#CCc1cc(Br)[nH]n1 + hydrogen, [H][H] -> C=CCc1cc(Br)[nH]n1: hydrogenation of the C#C bond to C=C | -1.788
C#CCc1cc(Br)[nH]n1 + nitric acid, O[N+](=O)[O-] -> C#CCc1n[nH]c(Br)c1[N+](=O)[O-] + water, O: nitration of the aromatic ring with nitric acid | -1.058
C#CCc1cc[nH]n1 + hydrogen, [H][H] -> C=CCc1cc[nH]n1: hydrogenation of the C#C bond to C=C | -1.778
C#CCc1cc[nH]n1 + chlorine, ClCl -> C#CC(Cl)c1cc[nH]n1 + hydrogen chloride, Cl: chlorination of a saturated carbon | -1.097
C#CCc1cc[nH]n1 + nitric acid, O[N+](=O)[O-] -> C#CCc1cc([N+](=O)[O-])[nH]n1 + water, O: nitration of the aromatic ring with nitric acid | -1.144
C#CCc1cc[nH]n1 + chlorine, ClCl -> C#CCc1cc(Cl)[nH]n1 + hydrogen chloride, Cl: chlorination of the aromatic ring | -1.138